**Reaction energies, calculated (gas phase, 298.15 K, from a machine-learned potential, ±3 kJ/mol)**

reaction	ΔH (kJ/mol)	ΔG (kJ/mol)
NCc1ccncc1N + ClCl ⇌ Nc1cnccc1C(N)Cl + Cl	-134.8	-132.6
NCc1ccncc1N + ClCl ⇌ NCc1cc(Cl)ncc1N + Cl	-128.8	-126.9
NCc1ccncc1N + C ⇌ CN + Cc1ccncc1N	26.6	15.8
NCc1ccncc1N + ClCl ⇌ NCc1c(N)cncc1Cl + Cl	-119.9	-117.7
NCc1ccncc1N + O[N+](=O)[O-] ⇌ NCc1c(N)cncc1[N+](=O)[O-] + O	-113.6	-107.6
NCc1ccncc1N + O[N+](=O)[O-] ⇌ NCc1ccnc([N+](=O)[O-])c1N + O	-128.8	-121.8
NCc1ccncc1O + O[N+](=O)[O-] ⇌ NCc1ccnc([N+](=O)[O-])c1O + O	-120.5	-115.3
NCc1ccncc1O + O[N+](=O)[O-] ⇌ NCc1c(O)cncc1[N+](=O)[O-] + O	-110.9	-105.1
NCc1ccncc1O + C ⇌ CN + Cc1ccncc1O	34.2	21.8
NCc1ccncc1O + ClCl ⇌ NC(Cl)c1ccncc1O + Cl	-131.1	-128.5
NCc1ccncc1O + ClCl ⇌ NCc1cc(Cl)ncc1O + Cl	-127.9	-125.9
NCc1ccncc1O + ClCl ⇌ NCc1ccnc(Cl)c1O + Cl	-124.4	-122.1
NCc1ccncc1S + O[N+](=O)[O-] ⇌ NCc1cc([N+](=O)[O-])ncc1S + O	-122.3	-116.6
NCc1ccncc1S + C ⇌ CN + Cc1ccncc1S	22.6	11.0
NCc1ccncc1S + O[N+](=O)[O-] ⇌ NCc1c(S)cncc1[N+](=O)[O-] + O	-110.4	-104.0
NCc1ccncc1S + ClCl ⇌ NCc1ccnc(Cl)c1S + Cl	-125.3	-122.6
NCc1ccncc1S + ClCl ⇌ NC(Cl)c1ccncc1S + Cl	-133.1	-130.8
NCc1ccncc1S + ClCl ⇌ NCc1cc(Cl)ncc1S + Cl	-128.3	-126.4